# Bond strengths of NC(=O)CC=CCF (computed, gas phase, 298.15 K, machine-learned potential, ±0.02 eV)

{"bond": "N-H", "radicals_formed": "[NH]C(=O)CC=CCF + hydrogen atom, [H]", "bond_dissociation_enthalpy_ev": 4.888}
{"bond": "C-H", "radicals_formed": "NC(=O)CC=[C]CF + hydrogen atom, [H]", "bond_dissociation_enthalpy_ev": 4.780}
{"bond": "C-H", "radicals_formed": "NC(=O)C[C]=CCF + hydrogen atom, [H]", "bond_dissociation_enthalpy_ev": 4.719}
{"bond": "C-C", "radicals_formed": "[CH]=CCC(N)=O + [CH2]F", "bond_dissociation_enthalpy_ev": 4.468}
{"bond": "C-N", "radicals_formed": "amino radical, [NH2] + O=[C]CC=CCF", "bond_dissociation_enthalpy_ev": 4.307}
{"bond": "C-C", "radicals_formed": "[CH2]C(N)=O + [CH]=CCF", "bond_dissociation_enthalpy_ev": 4.273}
{"bond": "C-F", "radicals_formed": "[CH2]C=CCC(N)=O + fluorine atom, [F]", "bond_dissociation_enthalpy_ev": 4.215}
{"bond": "C-H", "radicals_formed": "NC(=O)CC=C[CH]F + hydrogen atom, [H]", "bond_dissociation_enthalpy_ev": 3.668}
{"bond": "C-H", "radicals_formed": "NC(=O)[CH]C=CCF + hydrogen atom, [H]", "bond_dissociation_enthalpy_ev": 3.584}
{"bond": "C-C", "radicals_formed": "N[C]=O + [CH2]C=CCF", "bond_dissociation_enthalpy_ev": 3.163}